# Conformers, computed (isolated molecules, atoms numbered as in the SMILES, hydrogens last, machine-learned potential, ±0.004 eV)

## COC(=O)[C@@]12CC[C@@H](C)[C@]1(C)N[C@@H]2O[C@H](CN(C)C)OC

| conformer | shape | ΔE (eV) |
| --- | --- | --- |
| 1 | C1-O2-C3-O4 0°; O2-C3-C5-C6 126°; N12-C13-O14-C15 72°; C13-O14-C15-C16 -119°; O14-C15-C16-N17 67°; hydrogen bond N12-H···N17 2.21 Å | 0.000 |
| 2 | C1-O2-C3-O4 0°; O2-C3-C5-C6 -48°; N12-C13-O14-C15 61°; C13-O14-C15-C16 179°; O14-C15-C16-N17 84° | 0.027 |
| 3 | C1-O2-C3-O4 1°; O2-C3-C5-C6 142°; N12-C13-O14-C15 55°; C13-O14-C15-C16 -179°; O14-C15-C16-N17 171° | 0.071 |
| 4 | C1-O2-C3-O4 0°; O2-C3-C5-C6 -38°; N12-C13-O14-C15 165°; C13-O14-C15-C16 -169°; O14-C15-C16-N17 -83° | 0.074 |
| 5 | C1-O2-C3-O4 0°; O2-C3-C5-C6 -42°; N12-C13-O14-C15 98°; C13-O14-C15-C16 -79°; O14-C15-C16-N17 79° | 0.129 |

## COC(=O)[C@@]12CC[C@@H](C)[C@]1(C)N[C@H]2O[C@@H](CN(C)C)OC

| conformer | shape | ΔE (eV) |
| --- | --- | --- |
| 1 | C1-O2-C3-O4 -3°; O2-C3-C5-C6 72°; N12-C13-O14-C15 -85°; C13-O14-C15-C16 114°; O14-C15-C16-N17 -70°; hydrogen bond N12-H···N17 2.18 Å | 0.000 |
| 2 | C1-O2-C3-O4 1°; O2-C3-C5-C6 -99°; N12-C13-O14-C15 -89°; C13-O14-C15-C16 111°; O14-C15-C16-N17 -67°; hydrogen bond N12-H···N17 2.17 Å | 0.039 |
| 3 | C1-O2-C3-O4 0°; O2-C3-C5-C6 -91°; N12-C13-O14-C15 -93°; C13-O14-C15-C16 71°; O14-C15-C16-N17 37°; hydrogen bond N12-H···N17 2.15 Å | 0.108 |
| 4 | C1-O2-C3-O4 -3°; O2-C3-C5-C6 79°; N12-C13-O14-C15 -84°; C13-O14-C15-C16 115°; O14-C15-C16-N17 -72°; hydrogen bond N12-H···N17 2.19 Å | 0.144 |
| 5 | C1-O2-C3-O4 7°; O2-C3-C5-C6 -164°; N12-C13-O14-C15 -161°; C13-O14-C15-C16 173°; O14-C15-C16-N17 -171° | 0.251 |

## COC(=O)[C@@]12CC[C@@H](C)[C@@]1(O)[C@@H]1OC[C@@H]1[C@H](O)C2

| conformer | shape | ΔE (eV) |
| --- | --- | --- |
| 1 | C1-O2-C3-O4 0°; O2-C3-C5-C6 55°; C8-C10-O11-H30 96°; C15-C16-O17-H36 177°; hydrogen bond O11-H···O13 1.91 Å | 0.000 |
| 2 | C1-O2-C3-O4 1°; O2-C3-C5-C6 12°; C8-C10-O11-H30 92°; C15-C16-O17-H36 -75°; hydrogen bond O11-H···O13 1.99 Å; hydrogen bond O17-H···O11 1.91 Å | 0.000 |
| 3 | C1-O2-C3-O4 -1°; O2-C3-C5-C6 -175°; C8-C10-O11-H30 90°; C15-C16-O17-H36 -75°; hydrogen bond O11-H···O13 2.00 Å; hydrogen bond O17-H···O11 1.90 Å | 0.011 |
| 4 | C1-O2-C3-O4 0°; O2-C3-C5-C6 55°; C8-C10-O11-H30 95°; C15-C16-O17-H36 68°; hydrogen bond O11-H···O13 1.92 Å | 0.013 |
| 5 | C1-O2-C3-O4 -1°; O2-C3-C5-C6 -154°; C8-C10-O11-H30 95°; C15-C16-O17-H36 177°; hydrogen bond O11-H···O13 1.91 Å | 0.055 |

## COC(=O)[C@@]12CC[C@@H](C)[C@@]1(O)[C@@H]1OC[C@H]1[C@H](O)C2

| conformer | shape | ΔE (eV) |
| --- | --- | --- |
| 1 | C1-O2-C3-O4 2°; O2-C3-C5-C6 9°; C8-C10-O11-H30 91°; C15-C16-O17-H36 178°; C3 on C5 axial; C6 on C5 equatorial; C8 on C10 equatorial; O11 on C10 axial; O13 on C12 equatorial; C14 on C15 equatorial; O17 on C16 equatorial | 0.000 |
| 2 | C1-O2-C3-O4 0°; O2-C3-C5-C6 53°; C8-C10-O11-H30 84°; C15-C16-O17-H36 -57°; C3 on C5 axial; C6 on C5 equatorial; C8 on C10 equatorial; O11 on C10 axial; O13 on C12 equatorial; C14 on C15 equatorial; O17 on C16 equatorial | 0.015 |
| 3 | C1-O2-C3-O4 0°; O2-C3-C5-C6 40°; C8-C10-O11-H30 90°; C15-C16-O17-H36 -179°; C3 on C5 axial; C6 on C5 equatorial; C8 on C10 equatorial; O11 on C10 axial; O13 on C12 equatorial; C14 on C15 equatorial; O17 on C16 equatorial | 0.021 |
| 4 | C1-O2-C3-O4 -1°; O2-C3-C5-C6 -176°; C8-C10-O11-H30 85°; C15-C16-O17-H36 -56°; C3 on C5 axial; C6 on C5 equatorial; C8 on C10 equatorial; O11 on C10 axial; O13 on C12 equatorial; C14 on C15 equatorial; O17 on C16 equatorial | 0.035 |
| 5 | C1-O2-C3-O4 -1°; O2-C3-C5-C6 -176°; C8-C10-O11-H30 88°; C15-C16-O17-H36 -178°; C3 on C5 axial; C6 on C5 equatorial; C8 on C10 equatorial; O11 on C10 axial; O13 on C12 equatorial; C14 on C15 equatorial; O17 on C16 equatorial | 0.042 |

## COC(=O)[C@@]12CC[C@H](C)[C@@]1(O)[C@@H]1OC[C@@H]1[C@@H](O)C2

| conformer | shape | ΔE (eV) |
| --- | --- | --- |
| 1 | C1-O2-C3-O4 -3°; O2-C3-C5-C6 45°; C8-C10-O11-H30 96°; C15-C16-O17-H36 40°; hydrogen bond O11-H···O13 1.92 Å; hydrogen bond O17-H···O4 2.10 Å | 0.000 |
| 2 | C1-O2-C3-O4 -4°; O2-C3-C5-C6 66°; C8-C10-O11-H30 94°; C15-C16-O17-H36 174°; hydrogen bond O11-H···O13 1.95 Å | 0.017 |
| 3 | C1-O2-C3-O4 7°; O2-C3-C5-C6 -125°; C8-C10-O11-H30 96°; C15-C16-O17-H36 170°; hydrogen bond O11-H···O13 1.93 Å | 0.035 |
| 4 | C1-O2-C3-O4 1°; O2-C3-C5-C6 -17°; C8-C10-O11-H30 95°; C15-C16-O17-H36 65°; hydrogen bond O11-H···O13 2.04 Å | 0.074 |

## COC(=O)[C@@]12CC[C@H](Cl)C[C@@H]1N2

| conformer | shape | ΔE (eV) |
| --- | --- | --- |
| 1 | C1-O2-C3-O4 0°; O2-C3-C5-C6 -18°; hydrogen bond N12-H···O4 2.28 Å | 0.000 |
| 2 | C1-O2-C3-O4 -2°; O2-C3-C5-C6 166° | 0.045 |
| 3 | C1-O2-C3-O4 0°; O2-C3-C5-C6 -21°; hydrogen bond N12-H···O4 2.27 Å | 0.138 |
| 4 | C1-O2-C3-O4 0°; O2-C3-C5-C6 -16° | 0.212 |
| 5 | C1-O2-C3-O4 -1°; O2-C3-C5-C6 14° | 0.234 |